**Calculated electron affinities of radicals (gas phase, 298.15 K, machine-learned potential, ±2 kJ/mol)**

radical: anion | electron affinity (kJ/mol)
CCc1cccc(C=C[CH]S(C)(=O)=O)c1: CCc1cccc(C=C[CH-]S(C)(=O)=O)c1 | 212
[CH2]S(=O)(=O)CC=Cc1cccc(CC)c1: [CH2-]S(=O)(=O)CC=Cc1cccc(CC)c1 | 228
CCc1cccc(C=CC[S])c1: CCc1cccc(C=CC[S-])c1 | 226
CN(C)CC=Cc1cccc(C([O])=O)c1: CN(C)CC=Cc1cccc(C(=O)[O-])c1 | 353
CN(C)CC=Cc1cccc(C[NH])c1: CN(C)CC=Cc1cccc(C[NH-])c1 | 104
CN(C)CC=Cc1cccc(C[O])c1: CN(C)CC=Cc1cccc(C[O-])c1 | 215
CN(C)CC=Cc1cccc([O])c1: CN(C)CC=Cc1cccc([O-])c1 | 231